Proton affinities, computed (isolated molecules, 298.15 K, machine-learned potential, ±0.5 kcal/mol)

COc1nnn(CO)n1:

{"ion_formed": "COc1nn(CO)n[nH+]1", "atom": "N", "proton_affinity_kcal_per_mol": 211.5}
{"ion_formed": "COc1nnn(CO)[nH+]1", "atom": "N", "proton_affinity_kcal_per_mol": 200.5}
{"ion_formed": "COc1nnn(C[OH2+])n1", "atom": "O", "proton_affinity_kcal_per_mol": 174.0}
{"ion_formed": "C[OH+]c1nnn(CO)n1", "atom": "O", "proton_affinity_kcal_per_mol": 171.7}

COc1nnn(P(C)C)n1:

{"ion_formed": "COc1nn(P(C)C)n[nH+]1", "atom": "N", "proton_affinity_kcal_per_mol": 217.1}
{"ion_formed": "COc1nnn([PH+](C)C)n1", "atom": "P", "proton_affinity_kcal_per_mol": 209.4}
{"ion_formed": "COc1nnn(P(C)C)[nH+]1", "atom": "N", "proton_affinity_kcal_per_mol": 207.9}
{"ion_formed": "COc1n[nH+]n(P(C)C)n1", "atom": "N", "proton_affinity_kcal_per_mol": 205.4}
{"ion_formed": "C[OH+]c1nnn(P(C)C)n1", "atom": "O", "proton_affinity_kcal_per_mol": 175.7}

COc1nnns1:

{"ion_formed": "COc1[nH+]nns1", "atom": "N", "proton_affinity_kcal_per_mol": 202.0}
{"ion_formed": "COc1n[nH+]ns1", "atom": "N", "proton_affinity_kcal_per_mol": 201.5}
{"ion_formed": "COc1nn[nH+]s1", "atom": "N", "proton_affinity_kcal_per_mol": 196.3}
{"ion_formed": "C[OH+]c1nnns1", "atom": "O", "proton_affinity_kcal_per_mol": 156.5}

COc1nnoc1C(C)(F)CC=O:

{"ion_formed": "COc1[nH+]noc1C(C)(F)CC=O", "atom": "N", "proton_affinity_kcal_per_mol": 200.2}
{"ion_formed": "COc1n[nH+]oc1C(C)(F)CC=O", "atom": "N", "proton_affinity_kcal_per_mol": 197.3}
{"ion_formed": "C[OH+]c1nnoc1C(C)(F)CC=O", "atom": "O", "proton_affinity_kcal_per_mol": 196.2}
{"ion_formed": "COc1nnoc1C(C)(F)CC=[OH+]", "atom": "O", "proton_affinity_kcal_per_mol": 195.0}

COc1nnsn1:

{"ion_formed": "COc1nsn[nH+]1", "atom": "N", "proton_affinity_kcal_per_mol": 202.4}
{"ion_formed": "COc1nns[nH+]1", "atom": "N", "proton_affinity_kcal_per_mol": 193.0}
{"ion_formed": "COc1n[nH+]sn1", "atom": "N", "proton_affinity_kcal_per_mol": 192.3}
{"ion_formed": "C[OH+]c1nnsn1", "atom": "O", "proton_affinity_kcal_per_mol": 166.4}

COc1noc(Br)n1:

{"ion_formed": "COc1noc(Br)[nH+]1", "atom": "N", "proton_affinity_kcal_per_mol": 200.0}
{"ion_formed": "COc1nc(Br)o[nH+]1", "atom": "N", "proton_affinity_kcal_per_mol": 199.6}
{"ion_formed": "C[OH+]c1noc(Br)n1", "atom": "O", "proton_affinity_kcal_per_mol": 166.2}

COc1noc(C)n1:

{"ion_formed": "COc1noc(C)[nH+]1", "atom": "N", "proton_affinity_kcal_per_mol": 207.6}
{"ion_formed": "COc1nc(C)o[nH+]1", "atom": "N", "proton_affinity_kcal_per_mol": 206.5}
{"ion_formed": "C[OH+]c1noc(C)n1", "atom": "O", "proton_affinity_kcal_per_mol": 172.0}

COc1noc(CO)n1:

{"ion_formed": "COc1noc(CO)[nH+]1", "atom": "N", "proton_affinity_kcal_per_mol": 208.9}
{"ion_formed": "COc1nc(CO)o[nH+]1", "atom": "N", "proton_affinity_kcal_per_mol": 204.0}
{"ion_formed": "C[OH+]c1noc(CO)n1", "atom": "O", "proton_affinity_kcal_per_mol": 168.2}